## Conformers, calculated (isolated molecules, atoms numbered as in the SMILES, hydrogens last, machine-learned potential, ±0.1 kcal/mol)

### COc1ccc(/C(=N/O)N(C)C)c(S(N)(=O)=O)c1

conformer,shape,relative energy (kcal/mol)
1,C1-O2-C3-C4 0°; C5-C6-C7-N8 -110°; C7-N8-O9-H24 180°; C6-C7-N10-C11 -162°; C6-C13-S14-N15 -73°; hydrogen bond N15-H···N8 2.06 Å,0.00
2,C1-O2-C3-C4 179°; C5-C6-C7-N8 -93°; C7-N8-O9-H24 -172°; C6-C7-N10-C11 149°; C6-C13-S14-N15 -75°; hydrogen bond N15-H···N8 2.21 Å,1.54
3,C1-O2-C3-C4 180°; C5-C6-C7-N8 -118°; C7-N8-O9-H24 14°; C6-C7-N10-C11 -104°; C6-C13-S14-N15 -79°; hydrogen bond N15-H···N8 2.11 Å,1.59
4,C1-O2-C3-C4 0°; C5-C6-C7-N8 -117°; C7-N8-O9-H24 15°; C6-C7-N10-C11 -104°; C6-C13-S14-N15 -78°; hydrogen bond N15-H···N8 2.13 Å,2.57
5,C1-O2-C3-C4 -178°; C5-C6-C7-N8 55°; C7-N8-O9-H24 -177°; C6-C7-N10-C11 -150°; C6-C13-S14-N15 -77°,2.69

### COc1ccc(/C(=N\O)N(C)C)c(S(N)(=O)=O)c1

conformer,shape,relative energy (kcal/mol)
1,C1-O2-C3-C4 180°; C5-C6-C7-N8 99°; C7-N8-O9-H24 -166°; C6-C7-N10-C11 -179°; C6-C13-S14-N15 78°; hydrogen bond N15-H···O9 2.00 Å,0.00
2,C1-O2-C3-C4 -1°; C5-C6-C7-N8 -99°; C7-N8-O9-H24 167°; C6-C7-N10-C11 179°; C6-C13-S14-N15 -78°; hydrogen bond N15-H···O9 2.00 Å,0.67
3,C1-O2-C3-C4 -180°; C5-C6-C7-N8 -100°; C7-N8-O9-H24 166°; C6-C7-N10-C11 38°; C6-C13-S14-N15 -87°; hydrogen bond N15-H···O9 2.04 Å,2.08

### CC(=O)N/C=C\c1cc(NO)nc2c3c(c(C)cc12)CCO3

conformer,shape,relative energy (kcal/mol)
1,C1-C2-N4-C5 175°; C2-N4-C5-C6 -178°; C5-C6-C7-C8 -49°; C8-C9-N10-O11 -171°; C9-N10-O11-H31 -5°; hydrogen bond O11-H···N12 1.89 Å,0.00
2,C1-C2-N4-C5 177°; C2-N4-C5-C6 -178°; C5-C6-C7-C8 -49°; C8-C9-N10-O11 -170°; C9-N10-O11-H31 -5°; hydrogen bond O11-H···N12 1.89 Å,0.04
3,C1-C2-N4-C5 -179°; C2-N4-C5-C6 178°; C5-C6-C7-C8 49°; C8-C9-N10-O11 171°; C9-N10-O11-H31 5°; hydrogen bond O11-H···N12 1.89 Å,0.07
4,C1-C2-N4-C5 -176°; C2-N4-C5-C6 177°; C5-C6-C7-C8 46°; C8-C9-N10-O11 -39°; C9-N10-O11-H31 127°,0.09
5,C1-C2-N4-C5 180°; C2-N4-C5-C6 -178°; C5-C6-C7-C8 -123°; C8-C9-N10-O11 -171°; C9-N10-O11-H31 -7°; hydrogen bond O11-H···N12 1.89 Å,0.25